**Bonds broken and formed (computed, gas phase, 298.15 K, bond dissociation enthalpies in kcal/mol, machine-learned potential, ±0.6 kcal/mol)**

c1cc(C2CO2)no1 + chlorine, ClCl -> hydrogen chloride, Cl + Clc1cc(C2CO2)no1; broken H-C in c1cc(C2CO2)no1 118.8, Cl-Cl in chlorine, ClCl 57.8; formed H-Cl in hydrogen chloride, Cl 103.0, C-Cl in Clc1cc(C2CO2)no1 99.5; ΔH 176.6 - 202.5 = -25.9 kcal/mol

CS(=O)(=O)CC=CCc1ccccc1 + chloromethane, CCl -> methane, C + O=S(=O)(CCl)CC=CCc1ccccc1; broken H-C in CS(=O)(=O)CC=CCc1ccccc1 104.5, C-Cl in chloromethane, CCl 83.6; formed H-C in methane, C 104.7, C-Cl in O=S(=O)(CCl)CC=CCc1ccccc1 83.2; ΔH 188.1 - 187.9 = 0.2 kcal/mol